Calculated geometry and vibrations (gas phase, Å, at the energy minimum)

**CC(=O)Oc1ccc(C(F)F)s1, C7H6F2O2S**

18
CC(=O)Oc1ccc(C(F)F)s1
C 2.228 -1.954 -2.515
C 1.943 -1.150 -1.286
O 2.735 -0.792 -0.465
O 0.604 -0.872 -1.231
C 0.071 -0.140 -0.204
C 0.615 0.436 0.908
C -0.393 1.094 1.669
C -1.638 0.999 1.124
C -2.884 1.573 1.682
F -3.804 0.603 1.938
F -3.474 2.426 0.802
S -1.630 0.101 -0.343
H 3.290 -2.166 -2.564
H 1.659 -2.881 -2.485
H 1.912 -1.400 -3.396
H 1.656 0.392 1.166
H -0.196 1.618 2.593
H -2.692 2.113 2.608

Frequencies (harmonic, cm-1): 12, 36, 54, 85, 116, 117, 188, 254, 296, 321, 410, 436, 544, 557, 590, 598, 602, 667, 702, 768, 802, 823, 898, 899, 1029, 1063, 1070, 1083, 1106, 1206, 1238, 1243, 1265, 1349, 1367, 1411, 1422, 1480, 1487, 1524, 1609, 1829, 3069, 3104, 3145, 3187, 3211, 3290
Zero-point energy: 76.6 kcal/mol
Entropy at 298.15 K (vibrations below 60 cm^-1 counted as 60): 458.1 J/(mol K)
Rotational constants (GHz): 2.549, 0.373, 0.346

**CC(=O)Oc1ccc([C@H]2CO2)s1, C8H8O3S**

20
CC(=O)Oc1ccc([C@H]2CO2)s1
C -3.416 1.618 -2.124
C -2.178 0.890 -1.704
O -1.599 0.043 -2.316
O -1.770 1.342 -0.470
C -0.620 0.782 0.033
C 0.624 1.327 0.011
C 1.567 0.504 0.690
C 1.012 -0.632 1.201
C 1.698 -1.720 1.926
C 2.788 -2.476 1.298
O 3.056 -1.458 2.266
S -0.677 -0.722 0.871
H -3.182 2.671 -2.262
H -3.784 1.194 -3.050
H -4.170 1.546 -1.343
H 0.845 2.272 -0.458
H 2.612 0.740 0.814
H 1.128 -2.212 2.706
H 2.999 -3.485 1.627
H 3.066 -2.223 0.283

Frequencies (harmonic, cm-1): 27, 42, 59, 76, 88, 141, 168, 258, 300, 374, 391, 425, 525, 544, 582, 594, 639, 727, 747, 761, 819, 860, 884, 900, 909, 1006, 1023, 1041, 1071, 1099, 1143, 1169, 1176, 1202, 1232, 1245, 1281, 1368, 1409, 1434, 1480, 1487, 1523, 1541, 1609, 1838, 3068, 3113, 3137, 3144, 3186, 3215, 3224, 3238
Zero-point energy: 92.3 kcal/mol
Entropy at 298.15 K (vibrations below 60 cm^-1 counted as 60): 459.3 J/(mol K)
Rotational constants (GHz): 2.660, 0.394, 0.383